**Reaction enthalpies from bond strengths, calculated (isolated molecules, 298.15 K, bond dissociation enthalpies in kcal/mol, machine-learned potential, ±0.4 kcal/mol)**

CC(N)CC(=O)O + OO (hydrogen peroxide) -> O (water) + CC(N)(O)CC(=O)O
Broken: H-C in CC(N)CC(=O)O 91.5, O-O in OO (hydrogen peroxide) 50.1
Formed: H-O in O (water) 118.6, C-O in CC(N)(O)CC(=O)O 96.1
ΔH = 141.6 - 214.7 = -73.1 kcal/mol

CC(N)CCO + O (water) -> NC(O)CCO + C (methane)
Broken: C-C in CC(N)CCO 85.0, O-H in O (water) 118.6
Formed: C-O in NC(O)CCO 95.8, C-H in C (methane) 104.7
ΔH = 203.6 - 200.5 = 3.1 kcal/mol

CC(N)CCl + Br (hydrogen bromide) -> CC(N)CBr + Cl (hydrogen chloride)
Broken: C-Cl in CC(N)CCl 86.5, Br-H in Br (hydrogen bromide) 87.2
Formed: C-Br in CC(N)CBr 72.8, Cl-H in Cl (hydrogen chloride) 103.0
ΔH = 173.7 - 175.8 = -2.1 kcal/mol